Calculated isomers of C4H6Br2O2 (isolated molecules, 298.15 K, ±1.5 kJ/mol):

{"isomer": "COC(=O)CC(Br)Br", "delta_h_relative_to_the_lowest_isomer_listed_kj_per_mol": 27.3}
{"isomer": "CC(=O)O[C@@H](Br)CBr", "delta_h_relative_to_the_lowest_isomer_listed_kj_per_mol": 0.0}